**Computed conformers of CC(C)[C@@H]1[C@H](CO)C[C@@]2(C(F)(F)F)CCNCC[C@@H]12 (gas phase, atoms numbered as in the SMILES, hydrogens last, from a machine-learned potential, ±0.4 kJ/mol)**

| conformer | shape | energy above the lowest (kJ/mol) |
| --- | --- | --- |
| 1 | C1-C2-C4-C5 77°; C4-C5-C6-O7 -168°; C5-C6-O7-H31 84°; C8-C9-C10-F11 -46° | 0.00 |
| 2 | C1-C2-C4-C5 72°; C4-C5-C6-O7 89°; C5-C6-O7-H31 177°; C8-C9-C10-F11 -47° | 2.27 |
| 3 | C1-C2-C4-C5 77°; C4-C5-C6-O7 -171°; C5-C6-O7-H31 -64°; C8-C9-C10-F11 -167° | 3.86 |
| 4 | C1-C2-C4-C5 65°; C4-C5-C6-O7 67°; C5-C6-O7-H31 -63°; C8-C9-C10-F11 70° | 4.03 |
| 5 | C1-C2-C4-C5 -82°; C4-C5-C6-O7 174°; C5-C6-O7-H31 67°; C8-C9-C10-F11 -175° | 5.11 |